**Calculated bonds broken and formed (gas phase, 298.15 K, bond dissociation enthalpies in kJ/mol, from a machine-learned potential, ±1.8 kJ/mol)**

C=C(C)C=CS + [H][H] (hydrogen) → C=CC (propene) + C=CS
Broken: C-C in C=C(C)C=CS 476.8, H-H in [H][H] (hydrogen) 435.4
Formed: C-H in C=CC (propene) 450.4, C-H in C=CS 465.5
ΔH = 912.2 - 915.9 = -3.7 kJ/mol